Calculated conformers of O=[N+]([O-])[C@@]12CCCC[C@H]1[C@@H](Nc1ccccc1)CC2 (isolated molecules, atoms numbered as in the SMILES, hydrogens last, from a machine-learned potential, ±0.4 kJ/mol):

conformer	shape	energy above the lowest (kJ/mol)
1	O1-N2-C4-C5 53°; C9-C10-N11-C12 -177°; C10-N11-C12-C13 21°; N2 on C4 axial; C19 on C4 equatorial; C10 on C9 equatorial; hydrogen bond N11-H···O3 2.08 Å	0.00
2	O1-N2-C4-C5 88°; C9-C10-N11-C12 -162°; C10-N11-C12-C13 166°; N2 on C4 axial; C19 on C4 equatorial; C10 on C9 equatorial; hydrogen bond N11-H···O3 2.29 Å	7.15
3	O1-N2-C4-C5 -50°; C9-C10-N11-C12 -95°; C10-N11-C12-C13 -172°; N2 on C4 axial; C19 on C4 equatorial; C10 on C9 equatorial	9.33